# Conformers (calculated, isolated molecules, atoms numbered as in the SMILES, hydrogens last, from a machine-learned potential, ±0.4 kJ/mol)

## C=C[C@H](CCO)C[C@@H](C=C)c1ccco1

conformer	shape	energy above the lowest (kJ/mol)
1	C1-C2-C3-C4 -117°; C2-C3-C4-C5 66°; C3-C4-C5-O6 64°; C4-C5-O6-H24 -176°; C2-C3-C7-C8 -60°	0.0
2	C1-C2-C3-C4 -122°; C2-C3-C4-C5 170°; C3-C4-C5-O6 -59°; C4-C5-O6-H24 75°; C2-C3-C7-C8 -82°	1.1
3	C1-C2-C3-C4 -121°; C2-C3-C4-C5 64°; C3-C4-C5-O6 63°; C4-C5-O6-H24 -175°; C2-C3-C7-C8 -66°	1.7
4	C1-C2-C3-C4 -112°; C2-C3-C4-C5 -74°; C3-C4-C5-O6 60°; C4-C5-O6-H24 57°; C2-C3-C7-C8 -65°	4.1
5	C1-C2-C3-C4 -105°; C2-C3-C4-C5 66°; C3-C4-C5-O6 62°; C4-C5-O6-H24 -178°; C2-C3-C7-C8 -57°	4.2

## C=C[C@H](CCl)C[C@@H](C=C)C(C)C

conformer	shape	energy above the lowest (kJ/mol)
1	C1-C2-C3-C4 -118°; C2-C3-C4-Cl5 -68°; C2-C3-C6-C7 179°; C3-C6-C7-C8 57°; C6-C7-C8-C9 -128°	0.0
2	C1-C2-C3-C4 -117°; C2-C3-C4-Cl5 -69°; C2-C3-C6-C7 180°; C3-C6-C7-C8 61°; C6-C7-C8-C9 -125°	2.3
3	C1-C2-C3-C4 -123°; C2-C3-C4-Cl5 61°; C2-C3-C6-C7 -178°; C3-C6-C7-C8 54°; C6-C7-C8-C9 -126°	5.5
4	C1-C2-C3-C4 -112°; C2-C3-C4-Cl5 -63°; C2-C3-C6-C7 -58°; C3-C6-C7-C8 176°; C6-C7-C8-C9 8°	5.9
5	C1-C2-C3-C4 3°; C2-C3-C4-Cl5 -74°; C2-C3-C6-C7 -180°; C3-C6-C7-C8 64°; C6-C7-C8-C9 23°	9.7

## C=C[C@H](CCl)C[C@H](C=C)C(N)=O

conformer	shape	energy above the lowest (kJ/mol)
1	C1-C2-C3-C4 -121°; C2-C3-C4-Cl5 -68°; C2-C3-C6-C7 177°; C3-C6-C7-C8 180°; C6-C7-C8-C9 -6°	0.0
2	C1-C2-C3-C4 -118°; C2-C3-C4-Cl5 65°; C2-C3-C6-C7 -62°; C3-C6-C7-C8 -64°; C6-C7-C8-C9 124°	0.3
3	C1-C2-C3-C4 -120°; C2-C3-C4-Cl5 -68°; C2-C3-C6-C7 171°; C3-C6-C7-C8 178°; C6-C7-C8-C9 115°	1.0
4	C1-C2-C3-C4 -116°; C2-C3-C4-Cl5 173°; C2-C3-C6-C7 -68°; C3-C6-C7-C8 -70°; C6-C7-C8-C9 -15°	2.3
5	C1-C2-C3-C4 -121°; C2-C3-C4-Cl5 65°; C2-C3-C6-C7 -56°; C3-C6-C7-C8 -158°; C6-C7-C8-C9 120°	5.7

## C=C[C@H](CCl)C[C@H](C=C)[C@H]1CO1

conformer	shape	energy above the lowest (kJ/mol)
1	C1-C2-C3-C4 -114°; C2-C3-C4-Cl5 -63°; C2-C3-C6-C7 -64°; C3-C6-C7-C8 -66°; C6-C7-C8-C9 120°	0.0
2	C1-C2-C3-C4 -118°; C2-C3-C4-Cl5 64°; C2-C3-C6-C7 -64°; C3-C6-C7-C8 -64°; C6-C7-C8-C9 121°	0.1
3	C1-C2-C3-C4 126°; C2-C3-C4-Cl5 -71°; C2-C3-C6-C7 -179°; C3-C6-C7-C8 178°; C6-C7-C8-C9 118°	0.8
4	C1-C2-C3-C4 5°; C2-C3-C4-Cl5 -75°; C2-C3-C6-C7 -176°; C3-C6-C7-C8 -180°; C6-C7-C8-C9 -4°	3.0
5	C1-C2-C3-C4 -117°; C2-C3-C4-Cl5 174°; C2-C3-C6-C7 -70°; C3-C6-C7-C8 -72°; C6-C7-C8-C9 -9°	3.3

## C=C[C@H](CCl)C[C@H](C=C)[C@@H]1CO1

conformer	shape	energy above the lowest (kJ/mol)
1	C1-C2-C3-C4 -116°; C2-C3-C4-Cl5 -63°; C2-C3-C6-C7 -65°; C3-C6-C7-C8 -64°; C6-C7-C8-C9 117°	0.0
2	C1-C2-C3-C4 -119°; C2-C3-C4-Cl5 -68°; C2-C3-C6-C7 177°; C3-C6-C7-C8 180°; C6-C7-C8-C9 112°	6.0
3	C1-C2-C3-C4 -123°; C2-C3-C4-Cl5 63°; C2-C3-C6-C7 -68°; C3-C6-C7-C8 -73°; C6-C7-C8-C9 -8°	7.0
4	C1-C2-C3-C4 15°; C2-C3-C4-Cl5 170°; C2-C3-C6-C7 -59°; C3-C6-C7-C8 -58°; C6-C7-C8-C9 119°	7.1
5	C1-C2-C3-C4 -116°; C2-C3-C4-Cl5 -67°; C2-C3-C6-C7 -177°; C3-C6-C7-C8 -175°; C6-C7-C8-C9 -2°	7.4

## C=C[C@H](CCl)C[C@H](C=C)N(C)C

conformer	shape	energy above the lowest (kJ/mol)
1	C1-C2-C3-C4 -110°; C2-C3-C4-Cl5 -63°; C2-C3-C6-C7 -64°; C3-C6-C7-C8 -59°; C6-C7-C8-C9 113°	0.0
2	C1-C2-C3-C4 -113°; C2-C3-C4-Cl5 175°; C2-C3-C6-C7 -66°; C3-C6-C7-C8 -67°; C6-C7-C8-C9 116°	6.1
3	C1-C2-C3-C4 -116°; C2-C3-C4-Cl5 -63°; C2-C3-C6-C7 -64°; C3-C6-C7-C8 -70°; C6-C7-C8-C9 -18°	6.9
4	C1-C2-C3-C4 9°; C2-C3-C4-Cl5 171°; C2-C3-C6-C7 51°; C3-C6-C7-C8 -172°; C6-C7-C8-C9 -2°	7.0
5	C1-C2-C3-C4 -121°; C2-C3-C4-Cl5 65°; C2-C3-C6-C7 -169°; C3-C6-C7-C8 54°; C6-C7-C8-C9 100°	7.2